Calculated conformers of CC#CCO/C=C\c1ccc(C#N)cc1 (isolated molecules, atoms numbered as in the SMILES, hydrogens last, from a machine-learned potential, ±0.004 eV)

| conformer | shape | relative energy (eV) |
| --- | --- | --- |
| 1 | C3-C4-O5-C6 -67°; C4-O5-C6-C7 177°; C6-C7-C8-C9 180° | 0.000 |
| 2 | C3-C4-O5-C6 66°; C4-O5-C6-C7 179°; C6-C7-C8-C9 -179° | 0.000 |
| 3 | C3-C4-O5-C6 68°; C4-O5-C6-C7 -174°; C6-C7-C8-C9 -2° | 0.001 |
| 4 | C3-C4-O5-C6 64°; C4-O5-C6-C7 173°; C6-C7-C8-C9 4° | 0.001 |
| 5 | C3-C4-O5-C6 -69°; C4-O5-C6-C7 172°; C6-C7-C8-C9 -178° | 0.003 |